A distorted molecule, computed positions (Å) and forces (eV/Å, ±0.009). Atoms in the order of the SMILES, hydrogens last

**Sc1ccc([C@H]2CO2)cc1**

Energy above the relaxed shape: 0.549 eV

atom x y z Fx Fy Fz
S1 -2.895 0.695 2.649 0.008 0.027 0.027
C2 -1.610 0.488 1.461 -0.270 -0.130 -0.005
C3 -1.728 -0.361 0.360 -3.099 -1.902 -0.550
C4 -0.679 -0.490 -0.539 -0.208 -0.163 -0.091
C5 0.506 0.219 -0.353 -0.020 0.037 0.059
C6 1.643 0.063 -1.291 0.024 -0.020 -0.038
C7 2.136 -1.260 -1.687 -0.031 0.011 0.007
O8 1.348 -0.474 -2.581 0.004 -0.004 0.019
C9 0.616 1.073 0.742 -0.009 -0.014 -0.011
C10 -0.431 1.208 1.645 0.057 0.019 -0.019
H11 -3.824 -0.003 1.991 0.015 -0.010 -0.013
H12 -2.824 -1.030 0.170 3.506 2.143 0.612
H13 -0.781 -1.131 -1.404 0.018 0.019 0.016
H14 2.351 0.886 -1.308 -0.006 0.002 0.008
H15 1.635 -2.133 -1.286 0.003 0.002 -0.007
H16 3.170 -1.386 -1.978 0.013 0.000 -0.002
H17 1.523 1.643 0.889 0.013 0.009 0.006
H18 -0.334 1.881 2.486 -0.017 -0.025 -0.018